# Geometry and vibrations, calculated (gas phase, Å, at the energy minimum)

## C(=C\c1c[nH]nn1)/c1ccccc1, C10H9N3

22
C(=C\c1c[nH]nn1)/c1ccccc1 C10H9N3
C 0.4062 -0.1792 -0.3801
C 0.4201 1.1597 -0.3011
C 1.3414 1.9904 -1.0551
C 1.4574 3.3608 -1.0656
N 2.4640 3.5997 -1.9329
N 2.9556 2.4597 -2.4402
N 2.2814 1.4840 -1.9136
C -0.4872 -1.0795 0.3499
C -1.5055 -0.6283 1.1994
C -2.3196 -1.5277 1.8706
C -2.1377 -2.8998 1.7093
C -1.1341 -3.3620 0.8676
C -0.3191 -2.4588 0.1951
H 1.1251 -0.6515 -1.0398
H -0.2690 1.6865 0.3469
H 0.9290 4.1414 -0.5513
H 2.8589 4.4760 -2.2217
H -1.6676 0.4318 1.3355
H -3.1004 -1.1602 2.5215
H -2.7746 -3.5975 2.2338
H -0.9852 -4.4240 0.7327
H 0.4611 -2.8215 -0.4612

Harmonic vibrations (cm^-1): 16, 64, 80, 97, 199, 244, 308, 347, 408, 473, 508, 565, 587, 628, 678, 700, 726, 761, 777, 793, 850, 864, 870, 928, 981, 986, 994, 1006, 1017, 1038, 1050, 1053, 1101, 1128, 1173, 1200, 1225, 1253, 1274, 1320, 1337, 1342, 1361, 1375, 1482, 1498, 1531, 1579, 1628, 1650, 1705, 3165, 3174, 3176, 3182, 3192, 3199, 3209, 3288, 3675
Zero-point energy: 108.7 kcal/mol
Entropy at 298.15 K (vibrations below 60 cm^-1 counted as 60): 428.5 J/(mol K)
Rotational constants (GHz): 3.409, 0.311, 0.285

## C(=C\c1cc2nc[nH]c2nn1)/c1cc(CCc2ncno2)nnn1, C14H11N9O

35
C(=C\c1cc2nc[nH]c2nn1)/c1cc(CCc2ncno2)nnn1 C14H11N9O
C -0.0167 0.5637 -0.5416
C -0.4966 1.7804 -0.2479
C 0.2842 2.8398 0.3942
C -0.3201 4.0736 0.6602
C 0.4870 5.0051 1.2796
N 0.2833 6.3032 1.7076
C 1.4355 6.6492 2.2226
N 2.3928 5.6753 2.1677
C 1.8018 4.5954 1.5584
N 2.3523 3.4232 1.2914
N 1.5680 2.5384 0.6988
C -0.8265 -0.4758 -1.1691
C -0.3038 -1.7243 -1.4657
C -1.1743 -2.6361 -2.0362
C -0.7870 -4.0505 -2.3431
C -1.0791 -4.9676 -1.1446
C -0.3342 -4.5396 0.0670
N -0.7986 -4.1849 1.2232
C 0.3521 -3.8548 1.8975
N 1.4536 -3.9868 1.2193
O 0.9997 -4.4525 -0.0237
N -2.4473 -2.3117 -2.2930
N -2.8875 -1.0946 -2.0057
N -2.1135 -0.1904 -1.4538
H 1.0112 0.3195 -0.3069
H -1.5273 2.0084 -0.4892
H -1.3497 4.2676 0.3954
H 1.6427 7.6118 2.6596
H 3.3382 5.7273 2.5011
H 0.7273 -1.9730 -1.2517
H -1.3681 -4.3941 -3.1958
H 0.2721 -4.1021 -2.5935
H -2.1391 -4.9482 -0.9028
H -0.7985 -5.9910 -1.3940
H 0.3662 -3.5043 2.9146

Harmonic vibrations (cm^-1): 13, 16, 30, 38, 49, 55, 78, 120, 126, 176, 191, 221, 231, 241, 247, 336, 349, 358, 410, 428, 444, 488, 497, 505, 544, 553, 631, 633, 646, 653, 668, 704, 706, 729, 792, 802, 810, 816, 851, 878, 906, 910, 914, 925, 927, 936, 943, 957, 967, 970, 984, 1002, 1012, 1013, 1034, 1055, 1096, 1142, 1147, 1175, 1178, 1188, 1223, 1233, 1249, 1259, 1262, 1294, 1326, 1332, 1339, 1348, 1363, 1391, 1398, 1418, 1429, 1481, 1487, 1491, 1522, 1525, 1550, 1603, 1625, 1634, 1652, 1696, 3070, 3073, 3130, 3141, 3182, 3187, 3190, 3206, 3254, 3274, 3671
Zero-point energy: 160.0 kcal/mol
Entropy at 298.15 K (vibrations below 60 cm^-1 counted as 60): 599.2 J/(mol K)
Rotational constants (GHz): 0.531, 0.094, 0.083

## C(=C\c1ccc(CC[C@@H]2CCCCS2)[nH]1)/c1cnc[nH]1, C16H21N3S

41
C(=C\c1ccc(CC[C@@H]2CCCCS2)[nH]1)/c1cnc[nH]1 C16H21N3S
C -0.0324 -2.2124 1.7655
C -0.1871 -2.7711 0.5496
C 0.3915 -2.2925 -0.6785
C 0.3466 -2.8457 -1.9458
C 1.0664 -1.9893 -2.8167
C 1.5323 -0.9313 -2.0647
C 2.2694 0.3076 -2.4464
C 1.3506 1.5105 -2.7054
C 0.3562 1.8204 -1.5929
C -0.5175 3.0182 -1.9411
C -1.5878 3.3071 -0.8936
C -1.0063 3.6204 0.4801
C -0.1689 2.4723 1.0203
S 1.2552 2.1055 -0.0343
N 1.1268 -1.1368 -0.7738
C -0.6905 -2.6928 2.9624
C -1.8004 -3.4756 3.1826
N -2.0175 -3.6591 4.5268
C -1.0578 -2.9937 5.1234
N -0.2355 -2.3853 4.2277
H 0.6133 -1.3473 1.8845
H -0.7988 -3.6604 0.4554
H -0.1425 -3.7710 -2.1995
H 1.2331 -2.1262 -3.8717
H 2.9890 0.5577 -1.6639
H 2.8453 0.1097 -3.3500
H 1.9630 2.3959 -2.8941
H 0.7676 1.3204 -3.6098
H -0.2836 0.9464 -1.4349
H 0.1216 3.8952 -2.0739
H -0.9971 2.8170 -2.9031
H -2.2498 2.4397 -0.8120
H -2.2050 4.1421 -1.2271
H -1.8161 3.8262 1.1834
H -0.3854 4.5169 0.4233
H 0.2468 2.7100 1.9987
H -0.7742 1.5681 1.1211
H 1.2666 -0.4536 -0.0453
H -2.4616 -3.8962 2.4456
H -0.9127 -2.9145 6.1864
H 0.5873 -1.8525 4.4417

Harmonic vibrations (cm^-1): 18, 22, 32, 51, 71, 78, 104, 123, 139, 171, 191, 221, 247, 278, 308, 323, 350, 355, 385, 403, 410, 476, 492, 514, 515, 591, 625, 642, 654, 671, 682, 697, 706, 720, 784, 807, 814, 820, 824, 845, 847, 855, 860, 890, 931, 932, 966, 969, 976, 1002, 1017, 1028, 1032, 1051, 1058, 1086, 1107, 1116, 1119, 1142, 1145, 1175, 1193, 1201, 1215, 1231, 1264, 1279, 1286, 1287, 1310, 1311, 1318, 1326, 1330, 1342, 1370, 1378, 1384, 1386, 1396, 1396, 1445, 1461, 1470, 1473, 1477, 1483, 1488, 1491, 1499, 1500, 1530, 1599, 1624, 1691, 3017, 3021, 3022, 3028, 3031, 3031, 3042, 3066, 3075, 3077, 3084, 3097, 3103, 3130, 3169, 3239, 3254, 3256, 3264, 3578, 3671
Zero-point energy: 218.9 kcal/mol
Entropy at 298.15 K (vibrations below 60 cm^-1 counted as 60): 587.3 J/(mol K)
Rotational constants (GHz): 0.413, 0.174, 0.136

## C(=C\c1ccc2c(c1)CCCC2)/NC1CCC1, C16H21N

38
C(=C\c1ccc2c(c1)CCCC2)/NC1CCC1 C16H21N
C 1.4306 0.4990 -2.0294
C 0.5711 0.6452 -1.0051
C -0.2755 -0.4319 -0.4884
C -0.6244 -1.5599 -1.2441
C -1.4039 -2.5608 -0.6911
C -1.8844 -2.4817 0.6193
C -1.5636 -1.3537 1.3778
C -0.7707 -0.3535 0.8131
C -2.0755 -1.1832 2.7891
C -2.5468 -2.4934 3.4045
C -3.4787 -3.2113 2.4380
C -2.7150 -3.6102 1.1824
N 2.1815 1.5028 -2.6115
C 2.2300 2.8063 -2.0173
C 2.9570 3.0636 -0.6692
C 3.4278 4.4101 -1.2618
C 3.1709 3.8290 -2.6700
H 1.5588 -0.4689 -2.4981
H 0.5022 1.5983 -0.4959
H -0.3060 -1.6416 -2.2747
H -1.6669 -3.4225 -1.2931
H -0.5198 0.5132 1.4156
H -1.2967 -0.7260 3.4018
H -2.9118 -0.4773 2.7755
H -1.6851 -3.1339 3.6132
H -3.0435 -2.3012 4.3560
H -3.9182 -4.0946 2.9024
H -4.3023 -2.5424 2.1729
H -2.0527 -4.4481 1.4229
H -3.4001 -3.9723 0.4137
H 3.0496 1.1969 -3.0185
H 1.2133 3.2021 -1.9676
H 2.3679 3.0770 0.2445
H 3.7880 2.3673 -0.5538
H 4.4348 4.7443 -1.0282
H 2.7255 5.2095 -1.0329
H 4.0649 3.3285 -3.0468
H 2.7677 4.4754 -3.4452

Harmonic vibrations (cm^-1): 28, 38, 51, 79, 110, 127, 150, 168, 226, 246, 280, 309, 324, 367, 407, 438, 447, 452, 467, 492, 523, 574, 604, 624, 666, 718, 743, 765, 787, 806, 821, 827, 847, 883, 897, 912, 927, 934, 940, 956, 958, 965, 972, 990, 1010, 1066, 1086, 1103, 1106, 1142, 1147, 1158, 1182, 1190, 1198, 1226, 1232, 1245, 1252, 1261, 1264, 1273, 1279, 1289, 1301, 1309, 1318, 1341, 1359, 1365, 1374, 1380, 1382, 1391, 1454, 1480, 1480, 1486, 1492, 1496, 1506, 1511, 1525, 1544, 1614, 1657, 1701, 3011, 3014, 3023, 3028, 3046, 3053, 3063, 3066, 3069, 3074, 3082, 3084, 3122, 3125, 3139, 3146, 3159, 3170, 3175, 3187, 3604
Zero-point energy: 210.8 kcal/mol
Entropy at 298.15 K (vibrations below 60 cm^-1 counted as 60): 522.0 J/(mol K)
Rotational constants (GHz): 1.413, 0.165, 0.150

## C(=C\c1ccc2cnnnc2n1)/c1ccon1, C11H7N5O

24
C(=C\c1ccc2cnnnc2n1)/c1ccon1 C11H7N5O
C 1.3633 -0.3761 1.3897
C 0.2288 0.1747 0.9344
C -0.2970 0.0455 -0.4249
C 0.3790 -0.7094 -1.4313
C -0.1595 -0.7981 -2.6806
C -1.3785 -0.1270 -2.9253
C -2.0850 -0.0997 -4.1422
N -3.2112 0.5495 -4.2909
N -3.7304 1.2326 -3.2211
N -3.1491 1.2564 -2.0745
C -1.9679 0.5883 -1.8827
N -1.4384 0.6768 -0.6423
C 1.8357 -0.2144 2.7533
C 1.2648 0.5008 3.8471
C 2.1462 0.2906 4.8483
O 3.1665 -0.4768 4.4308
N 2.9646 -0.7953 3.0989
H 2.0009 -0.9809 0.7589
H -0.3923 0.7762 1.5855
H 1.3096 -1.2047 -1.1998
H 0.3226 -1.3613 -3.4683
H -1.7156 -0.6246 -5.0157
H 0.3556 1.0709 3.8774
H 2.1874 0.6063 5.8751

Harmonic vibrations (cm^-1): 25, 47, 64, 98, 140, 167, 186, 245, 271, 353, 376, 388, 475, 495, 543, 553, 565, 608, 647, 675, 729, 734, 783, 796, 818, 830, 844, 871, 887, 889, 914, 948, 956, 958, 988, 994, 1005, 1005, 1083, 1152, 1156, 1183, 1242, 1268, 1295, 1312, 1314, 1321, 1371, 1390, 1423, 1465, 1489, 1509, 1561, 1593, 1624, 1652, 1699, 3164, 3184, 3189, 3192, 3219, 3273, 3293
Zero-point energy: 106.5 kcal/mol
Entropy at 298.15 K (vibrations below 60 cm^-1 counted as 60): 474.9 J/(mol K)
Rotational constants (GHz): 2.094, 0.170, 0.158